Computed positions (Å), relaxed molecules. Atoms in the order of the SMILES, hydrogens last

30
C11H13F3O3
C -1.727 -1.174 -3.552
O -2.193 -0.400 -2.468
C -1.416 -0.600 -1.303
C -2.096 0.189 -0.204
O -3.464 -0.177 -0.124
C -1.519 -0.085 1.185
O -1.749 -1.429 1.550
C -0.044 0.208 1.237
C 0.391 1.532 1.216
C 1.746 1.833 1.211
C 2.677 0.800 1.238
C 4.144 1.098 1.196
F 4.416 2.357 1.550
F 4.838 0.295 2.012
F 4.650 0.921 -0.035
C 2.254 -0.524 1.270
C 0.897 -0.819 1.269
H -2.372 -0.965 -4.400
H -1.767 -2.241 -3.318
H -0.698 -0.907 -3.807
H -0.391 -0.247 -1.457
H -1.388 -1.663 -1.043
H -2.002 1.257 -0.424
H -3.769 -0.274 -1.033
H -2.038 0.585 1.879
H -2.670 -1.601 1.328
H -0.333 2.336 1.213
H 2.079 2.861 1.200
H 2.983 -1.321 1.305
H 0.557 -1.843 1.308

SMILES: COC[C@@H](O)[C@@H](O)c1ccc(C(F)(F)F)cc1

---

25
C9H12N2O2
N 0.987 2.252 -0.949
C -0.322 1.989 -0.366
C -0.232 1.319 0.994
C 0.720 0.122 1.060
C 0.220 -1.002 0.194
C 0.708 -1.180 -1.101
C 0.219 -2.207 -1.902
C -0.762 -3.066 -1.420
C -1.253 -2.895 -0.129
C -0.764 -1.868 0.670
N 0.200 2.298 2.059
O -0.001 1.970 3.216
O 0.739 3.341 1.713
H 1.405 3.050 -0.491
H 0.885 2.482 -1.927
H -0.954 2.876 -0.270
H -0.845 1.283 -1.011
H -1.225 1.011 1.319
H 1.706 0.444 0.730
H 0.780 -0.202 2.098
H 1.465 -0.505 -1.474
H 0.607 -2.338 -2.903
H -1.137 -3.866 -2.042
H -2.009 -3.563 0.256
H -1.142 -1.744 1.678

SMILES: NC[C@@H](Cc1ccccc1)[N+](=O)[O-]

---

30
C12H16O2
C 3.074 1.193 -1.985
C 2.300 0.208 -1.529
C 2.667 -1.239 -1.671
C 1.001 0.510 -0.800
O 0.063 -0.413 -1.307
O 0.558 1.828 -1.026
C 1.197 0.382 0.715
C 0.044 0.918 1.570
C -1.268 0.205 1.372
C -2.308 0.805 0.660
C -3.509 0.132 0.447
C -3.685 -1.153 0.946
C -2.658 -1.759 1.662
C -1.461 -1.085 1.871
H 4.006 0.973 -2.486
H 2.802 2.231 -1.856
H 3.646 -1.340 -2.134
H 1.928 -1.764 -2.273
H 2.692 -1.734 -0.699
H -0.756 -0.301 -0.812
H 0.474 1.927 -1.978
H 1.376 -0.670 0.937
H 2.102 0.933 0.974
H 0.341 0.824 2.616
H -0.086 1.979 1.363
H -2.166 1.802 0.263
H -4.302 0.612 -0.107
H -4.616 -1.677 0.781
H -2.788 -2.758 2.056
H -0.665 -1.564 2.428

SMILES: C=C(C)C(O)(O)CCc1ccccc1